Conformers, computed (gas phase, atoms numbered as in the SMILES, hydrogens last, machine-learned potential, ±0.1 kcal/mol)

**O=[N+]([O-])/C=C/C=C/C=C\C(F)(F)F**

conformer: shape | energy above the lowest (kcal/mol)
1: O1-N2-C4-C5 0°; C4-C5-C6-C7 -180°; C6-C7-C8-C9 -180°; C8-C9-C10-F11 -1° | 0.00
2: O1-N2-C4-C5 -2°; C4-C5-C6-C7 27°; C6-C7-C8-C9 179°; C8-C9-C10-F11 -11° | 3.08
3: O1-N2-C4-C5 0°; C4-C5-C6-C7 179°; C6-C7-C8-C9 -38°; C8-C9-C10-F11 -39° | 3.48
4: O1-N2-C4-C5 180°; C4-C5-C6-C7 -33°; C6-C7-C8-C9 -42°; C8-C9-C10-F11 -38° | 6.68
5: O1-N2-C4-C5 1°; C4-C5-C6-C7 -31°; C6-C7-C8-C9 42°; C8-C9-C10-F11 158° | 6.94

**O=[N+]([O-])/C=C/C=C\C=C/C(F)(F)F**

1: O1-N2-C4-C5 -180°; C4-C5-C6-C7 -180°; C6-C7-C8-C9 180°; C8-C9-C10-F11 0° | 0.00
2: O1-N2-C4-C5 180°; C4-C5-C6-C7 -40°; C6-C7-C8-C9 171°; C8-C9-C10-F11 -54° | 2.49
3: O1-N2-C4-C5 -2°; C4-C5-C6-C7 176°; C6-C7-C8-C9 -62°; C8-C9-C10-F11 -139° | 3.36
4: O1-N2-C4-C5 -178°; C4-C5-C6-C7 -43°; C6-C7-C8-C9 -58°; C8-C9-C10-F11 -135° | 7.12

**O=C(O)CN(CO)C(=O)O**

1: O1-C2-O3-H11 0°; O1-C2-C4-N5 -11°; C2-C4-N5-C6 91°; C4-N5-C6-O7 -50°; N5-C6-O7-H16 -47°; hydrogen bond O7-H···O1 2.20 Å | 0.00
2: O1-C2-O3-H11 -1°; O1-C2-C4-N5 -4°; C2-C4-N5-C6 90°; C4-N5-C6-O7 -51°; N5-C6-O7-H16 -54° | 0.12
3: O1-C2-O3-H11 0°; O1-C2-C4-N5 3°; C2-C4-N5-C6 -76°; C4-N5-C6-O7 -104°; N5-C6-O7-H16 -70° | 0.75
4: O1-C2-O3-H11 171°; O1-C2-C4-N5 -102°; C2-C4-N5-C6 80°; C4-N5-C6-O7 -75°; N5-C6-O7-H16 69°; hydrogen bond O3-H···O9 1.86 Å | 1.62
5: O1-C2-O3-H11 0°; O1-C2-C4-N5 -6°; C2-C4-N5-C6 65°; C4-N5-C6-O7 -107°; N5-C6-O7-H16 58°; hydrogen bond O7-H···O1 2.02 Å; hydrogen bond O10-H···O7 1.89 Å | 1.80

**CP(C)/C(=C\c1ccc(C(F)(F)F)cc1)C1CC1**

1: C1-P2-C4-C5 156°; C4-C5-C6-C7 -142°; C8-C9-C10-F11 47°; P2-C4-C16-C17 -75° | 0.00
2: C1-P2-C4-C5 146°; C4-C5-C6-C7 43°; C8-C9-C10-F11 -37°; P2-C4-C16-C17 -159° | 0.68
3: C1-P2-C4-C5 -61°; C4-C5-C6-C7 -41°; C8-C9-C10-F11 -42°; P2-C4-C16-C17 -90° | 0.89
4: C1-P2-C4-C5 -160°; C4-C5-C6-C7 134°; C8-C9-C10-F11 44°; P2-C4-C16-C17 -164° | 0.93
5: C1-P2-C4-C5 -97°; C4-C5-C6-C7 67°; C8-C9-C10-F11 -100°; P2-C4-C16-C17 -162° | 3.66

**CC(=O)[C@@H]1C[C@H](C(C)(C)CC(=O)O)C1**

1: C1-C2-C4-C5 -175°; C5-C6-C7-C8 69°; C6-C7-C10-C11 -61°; C7-C10-C11-O12 81°; C10-C11-O13-H30 179° | 0.00
2: C1-C2-C4-C5 -79°; C5-C6-C7-C8 -53°; C6-C7-C10-C11 -55°; C7-C10-C11-O12 -76°; C10-C11-O13-H30 -180° | 0.30
3: C1-C2-C4-C5 -129°; C5-C6-C7-C8 180°; C6-C7-C10-C11 60°; C7-C10-C11-O12 -81°; C10-C11-O13-H30 -179° | 0.45
4: C1-C2-C4-C5 -82°; C5-C6-C7-C8 -52°; C6-C7-C10-C11 -175°; C7-C10-C11-O12 -76°; C10-C11-O13-H30 -179° | 0.53
5: C1-C2-C4-C5 -133°; C5-C6-C7-C8 -173°; C6-C7-C10-C11 -177°; C7-C10-C11-O12 -78°; C10-C11-O13-H30 -179° | 0.95

**c1nnn(CO[C@H]2CCC[C@H]3C[C@H]4CCC[C@H]4CC[C@H]32)n1**

1: N3-N4-C5-O6 -101°; N4-C5-O6-C7 68°; C5-O6-C7-C8 140°; O6 on C7 equatorial; C12 on C11 equatorial; C19 on C20 axial | 0.00
2: N3-N4-C5-O6 100°; N4-C5-O6-C7 -62°; C5-O6-C7-C8 176°; O6 on C7 equatorial; C12 on C11 equatorial; C19 on C20 axial | 0.82
3: N3-N4-C5-O6 102°; N4-C5-O6-C7 -63°; C5-O6-C7-C8 174°; O6 on C7 equatorial; C12 on C11 equatorial; C19 on C20 axial | 0.84
4: N3-N4-C5-O6 102°; N4-C5-O6-C7 -62°; C5-O6-C7-C8 177°; O6 on C7 equatorial; C12 on C11 equatorial; C19 on C20 axial | 2.55
5: N3-N4-C5-O6 -83°; N4-C5-O6-C7 -64°; C5-O6-C7-C8 177°; O6 on C7 equatorial; C12 on C11 equatorial; C19 on C20 axial | 3.06